Calculated positions (Å), relaxed positions (Å), forces (eV/Å, ±0.009) and work on the way back, half of force times distance (eV), a distorted molecule. Atoms in the order of the SMILES, hydrogens last

C=C[C@H](S/C=C\CN)B(O)O

C1: at (-0.710, -0.844, -3.757); relaxed (-0.649, -0.815, -3.742); force (3.416, 3.323, 1.491); work (0.164)
C2: at (-0.789, -0.977, -2.446); relaxed (-0.835, -0.953, -2.429); force (-2.303, -1.464, 2.070); work (0.053)
C3: at (-0.228, -0.112, -1.349); relaxed (-0.212, -0.067, -1.395); force (1.246, 1.347, -1.952); work (0.085)
S4: at (0.759, -1.193, -0.184); relaxed (0.704, -1.111, -0.212); force (-0.113, 1.332, -0.567); work (0.066)
C5: at (1.803, 0.088, 0.488); relaxed (1.739, 0.112, 0.502); force (-1.413, -1.709, 2.402); work (0.042)
C6: at (1.948, 0.240, 1.819); relaxed (1.910, 0.254, 1.819); force (-0.402, -0.145, 0.004); work (0.007)
C7: at (1.154, -0.488, 2.889); relaxed (1.114, -0.501, 2.846); force (-0.233, -0.453, -1.928); work (0.049)
N8: at (-0.217, 0.078, 2.889); relaxed (-0.236, 0.080, 2.926); force (0.486, 1.978, 1.031); work (0.016)
B9: at (-1.337, 0.920, -0.713); relaxed (-1.324, 0.884, -0.724); force (1.631, -2.277, -0.319); work (0.053)
O10: at (-2.108, 1.662, -1.508); relaxed (-2.124, 1.607, -1.566); force (-0.516, 0.371, -1.753); work (0.045)
O11: at (-1.497, 1.004, 0.566); relaxed (-1.537, 1.045, 0.589); force (-0.074, 0.042, 4.096); work (0.049)
H12: at (0.036, -0.101, -4.141); relaxed (0.027, -0.068, -4.137); force (-0.803, -0.575, 0.237); work (-0.005)
H13: at (-1.151, -1.404, -4.456); relaxed (-1.159, -1.451, -4.451); force (-1.867, -2.189, -2.201); work (0.053)
H14: at (-1.531, -1.739, -2.021); relaxed (-1.511, -1.721, -2.064); force (1.070, 0.794, -0.762); work (0.034)
H15: at (0.479, 0.623, -1.929); relaxed (0.527, 0.569, -1.896); force (-0.572, -1.245, 1.189); work (0.040)
H16: at (2.314, 0.710, -0.148); relaxed (2.290, 0.733, -0.197); force (1.084, 1.210, -1.673); work (0.042)
H17: at (2.597, 1.000, 2.217); relaxed (2.621, 0.994, 2.167); force (0.344, 0.287, -0.257); work (0.010)
H18: at (1.038, -1.530, 2.563); relaxed (1.002, -1.541, 2.546); force (0.065, 0.184, 0.346); work (-0.005)
H19: at (1.720, -0.461, 3.806); relaxed (1.639, -0.491, 3.805); force (-0.221, 0.095, 0.571); work (0.007)
H20: at (-0.804, -0.448, 3.506); relaxed (-0.823, -0.481, 3.530); force (-0.363, -0.498, 0.307); work (0.015)
H21: at (-0.197, 1.036, 3.343); relaxed (-0.192, 1.003, 3.341); force (0.061, -1.382, -0.819); work (0.024)
H22: at (-1.993, 1.357, -2.422); relaxed (-1.978, 1.382, -2.485); force (-0.180, 0.389, 0.342); work (-0.007)
H23: at (-1.033, 0.532, 1.359); relaxed (-0.996, 0.539, 1.226); force (-0.338, 0.586, -1.857); work (0.119)

Sum of the work: 0.955 eV. Energy above the relaxed shape: 0.953 eV